## Calculated proton affinities (gas phase, 298.15 K, ±0.5 kcal/mol)

### CSC(N)C(=O)NCCO

ion formed	atom	proton affinity (kcal/mol)
CSC([NH3+])C(=O)NCCO	N	223.4
CSC(N)C(=[OH+])NCCO	O	223.0
C[SH+]C(N)C(=O)NCCO	S	206.3

### CSC(N)C(=O)NCCc1ccccc1

ion formed	atom	proton affinity (kcal/mol)
CSC([NH3+])C(=O)NCCc1ccccc1	N	226.4
CSC(N)C(=[OH+])NCCc1ccccc1	O	225.2
C[SH+]C(N)C(=O)NCCc1ccccc1	S	211.6

### CSC(N)C(=O)NCCl

ion formed	atom	proton affinity (kcal/mol)
CSC([NH3+])C(=O)NCCl	N	215.8
CSC(N)C(=[OH+])NCCl	O	213.1

### CSC(N)C(=O)NCN

ion formed	atom	proton affinity (kcal/mol)
CSC(N)C(=[OH+])NCN	O	222.4
CSC(N)C(=O)NC[NH3+]	N	222.4
CSC([NH3+])C(=O)NCN	N	221.1

### CSC(N)C(=O)NCN(C)C

ion formed	atom	proton affinity (kcal/mol)
CSC(N)C(=O)NC[NH+](C)C	N	237.2
CSC([NH3+])C(=O)NCN(C)C	N	225.7
CSC(N)C(=[OH+])NCN(C)C	O	223.5
C[SH+]C(N)C(=O)NCN(C)C	S	209.3

### CSC(N)C(=O)NCS

ion formed	atom	proton affinity (kcal/mol)
CSC([NH3+])C(=O)NCS	N	219.4
CSC(N)C(=[OH+])NCS	O	216.6

### CSC(N)C(=O)NCS(C)(=O)=O

ion formed	atom	proton affinity (kcal/mol)
CSC([NH3+])C(=O)NCS(C)(=O)=O	N	219.1
CSC(N)C(=[OH+])NCS(C)(=O)=O	O	214.1
C[SH+]C(N)C(=O)NCS(C)(=O)=O	S	205.6

### CSC(N)C(=O)NC[N+](=O)[O-]

ion formed	atom	proton affinity (kcal/mol)
CSC([NH3+])C(=O)NC[N+](=O)[O-]	N	215.0
CSC(N)C(=[OH+])NC[N+](=O)[O-]	O	208.8
C[SH+]C(N)C(=O)NC[N+](=O)[O-]	S	200.9